Distorted molecules, calculated positions (Å) and forces (eV/Å, ±0.009). Atoms in the order of the SMILES, hydrogens last

## C=C(CO/C=C\CC)[S@@](C)=O

Energy above the relaxed shape: 10.072 eV

Positions:
C1 0.701 -1.365 2.713
C2 0.815 -0.191 2.078
C3 1.909 0.542 1.412
O4 1.518 0.601 -0.062
C5 1.256 -0.648 -0.509
C6 0.758 -0.533 -2.046
C7 -0.010 0.558 -2.792
C8 -1.468 0.142 -2.783
S9 -0.685 0.794 2.470
C10 -1.545 0.648 1.173
O11 -1.573 -0.054 3.724
H12 2.014 -1.752 2.715
H13 -0.071 -1.661 3.497
H14 1.854 1.440 1.633
H15 2.661 -0.094 1.382
H16 1.802 -1.402 -0.257
H17 0.656 -1.544 -2.386
H18 0.212 1.671 -2.193
H19 0.546 0.820 -3.421
H20 -1.949 0.116 -1.910
H21 -1.871 1.107 -3.431
H22 -1.542 -0.655 -3.338
H23 -1.842 -0.386 0.729
H24 -2.592 1.014 1.052
H25 -1.033 1.163 0.395

Forces:
C1 5.602 -0.444 0.783
C2 -3.162 -0.026 1.961
C3 -5.091 -6.878 -4.612
O4 0.333 0.048 2.373
C5 -4.861 6.703 -9.867
C6 1.468 -1.188 6.330
C7 -4.925 -1.477 14.524
C8 1.942 8.078 -4.220
S9 0.621 -1.278 9.626
C10 -6.140 -2.652 -7.825
O11 2.887 2.328 -3.944
H12 -4.216 0.036 0.262
H13 0.958 0.379 -1.577
H14 0.924 8.311 2.599
H15 4.507 -1.796 0.636
H16 3.059 -4.728 1.909
H17 -0.105 -0.415 -0.690
H18 -1.111 -2.942 -0.671
H19 6.724 2.986 -11.295
H20 -1.323 -0.133 3.459
H21 -0.111 -2.572 1.450
H22 -0.933 -4.390 -2.798
H23 1.449 0.972 1.118
H24 0.804 0.731 1.404
H25 0.698 0.345 -0.934

Bond to hydrogen, length, relaxed length, force on H away from its neighbour:
C1–H12 1.369 1.082 -4.054
C1–H13 1.139 1.082 -1.833
C3–H14 0.926 1.089 8.621
C3–H15 0.985 1.093 4.580
C5–H16 0.964 1.084 5.927
C6–H17 1.072 1.082 0.621
C7–H18 1.283 1.089 -3.057
C7–H19 0.879 1.094 13.219
C8–H20 0.997 1.089 3.670
C8–H21 1.230 1.089 -2.745
C8–H22 0.974 1.090 5.257
C10–H23 1.164 1.087 -1.660
C10–H24 1.116 1.088 -0.667
C10–H25 1.064 1.088 1.186

## C[C@@H](CO)P(C)(C)=O

Energy above the relaxed shape: 1.367 eV

Positions:
C1 0.346 1.580 -0.934
C2 -0.661 0.633 -0.173
C3 -1.661 0.094 -1.072
O4 -2.867 -0.560 -0.451
P5 0.100 -0.611 0.706
C6 0.954 0.045 2.098
C7 1.448 -1.411 -0.336
O8 -0.917 -1.733 1.115
H9 0.770 1.001 -1.752
H10 -0.156 2.459 -1.349
H11 1.078 1.863 -0.293
H12 -1.194 1.363 0.577
H13 -1.245 -0.605 -1.769
H14 -2.158 0.934 -1.675
H15 -2.399 -1.081 0.129
H16 1.690 0.780 1.807
H17 0.243 0.525 2.738
H18 1.545 -0.749 2.685
H19 1.879 -2.244 0.167
H20 2.142 -0.627 -0.621
H21 0.983 -1.703 -1.299

Forces:
C1 -2.658 -1.772 -1.655
C2 -0.310 5.052 0.940
C3 -4.824 0.449 -2.008
O4 0.913 3.155 -2.752
P5 -0.237 -6.667 1.640
C6 1.602 -0.678 1.134
C7 -1.866 1.958 -0.889
O8 2.032 2.772 -0.886
H9 0.177 0.198 -0.125
H10 -0.029 -0.265 0.174
H11 2.325 1.013 1.802
H12 0.804 -1.596 -0.965
H13 0.380 -0.469 -0.508
H14 1.010 -1.064 0.687
H15 1.093 -2.756 2.818
H16 0.218 0.353 -0.200
H17 -0.382 0.147 0.528
H18 -1.220 0.972 -1.000
H19 0.282 -0.441 0.388
H20 0.568 -0.138 0.242
H21 0.126 -0.227 0.635

Bond to hydrogen, length, relaxed length, force on H away from its neighbour:
C1–H9 1.088 1.089 0.058
C1–H10 1.094 1.090 -0.266
C1–H11 1.013 1.090 3.102
C2–H12 1.175 1.094 -1.973
C3–H13 1.071 1.100 0.784
C3–H14 1.147 1.090 -1.578
O4–H15 0.909 0.970 3.939
C6–H16 1.080 1.089 0.443
C6–H17 1.070 1.089 0.635
C6–H18 1.151 1.089 -1.807
C7–H19 1.064 1.088 0.643
C7–H20 1.085 1.089 0.200
C7–H21 1.109 1.089 -0.545

## CO[C@@](O)(Cc1ccc(Cl)cc1)P(C)C

Energy above the relaxed shape: 1.427 eV

Positions:
C1 0.821 -2.342 -1.676
O2 0.323 -1.658 -0.532
C3 0.885 -0.386 -0.280
O4 0.888 0.425 -1.428
C5 0.002 0.209 0.824
C6 -1.375 0.554 0.327
C7 -1.673 1.850 -0.095
C8 -2.885 1.976 -0.529
C9 -3.900 1.189 -0.670
Cl10 -5.472 1.581 -1.282
C11 -3.633 -0.110 -0.258
C12 -2.371 -0.420 0.233
P13 2.711 -0.570 0.151
C14 3.156 1.173 0.508
C15 2.562 -1.237 1.856
H16 1.878 -2.582 -1.569
H17 0.683 -1.750 -2.579
H18 0.242 -3.258 -1.746
H19 -0.026 0.668 -1.619
H20 0.482 1.104 1.216
H21 -0.065 -0.523 1.627
H22 -0.915 2.620 -0.025
H23 -3.158 3.183 -0.915
H24 -4.403 -0.864 -0.326
H25 -2.151 -1.432 0.543
H26 3.066 1.753 -0.408
H27 2.541 1.626 1.286
H28 4.196 1.200 0.830
H29 2.012 -2.177 1.825
H30 3.563 -1.445 2.233
H31 2.067 -0.551 2.543

Forces:
C1 0.002 -0.029 -0.010
O2 -0.008 0.002 0.004
C3 0.010 0.021 0.018
O4 -0.007 0.011 0.000
C5 -0.026 -0.128 0.032
C6 0.823 -0.423 0.348
C7 4.153 -2.390 1.975
C8 -2.600 11.176 -3.620
C9 -2.732 -4.315 0.169
Cl10 0.450 0.227 0.088
C11 -0.474 -0.790 0.036
C12 -0.028 -0.090 0.022
P13 0.009 -0.018 0.001
C14 -0.030 0.011 -0.014
C15 0.009 0.003 0.002
H16 -0.001 0.004 -0.002
H17 -0.005 0.004 0.000
H18 0.008 0.010 0.003
H19 0.003 -0.009 -0.010
H20 0.004 0.017 -0.001
H21 0.022 -0.006 0.014
H22 -0.339 0.122 -0.144
H23 0.720 -3.312 1.050
H24 0.021 -0.139 0.044
H25 -0.004 0.040 -0.013
H26 0.001 -0.002 0.008
H27 0.007 -0.003 -0.001
H28 0.019 0.000 0.004
H29 0.000 0.001 -0.003
H30 -0.005 0.002 0.000
H31 -0.004 -0.001 0.000

Bond to hydrogen, length, relaxed length, force on H away from its neighbour:
C1–H16 1.089 1.089 -0.002
C1–H17 1.089 1.089 0.003
C1–H18 1.086 1.086 -0.013
O4–H19 0.965 0.965 -0.003
C5–H20 1.089 1.089 0.015
C5–H21 1.089 1.089 0.013
C7–H22 1.083 1.083 -0.160
C8–H23 1.296 1.079 -3.548
C11–H24 1.080 1.080 0.079
C12–H25 1.081 1.081 -0.042
C14–H26 1.088 1.088 -0.008
C14–H27 1.090 1.090 -0.006
C14–H28 1.089 1.089 0.019
C15–H29 1.090 1.090 -0.001
C15–H30 1.090 1.090 -0.005
C15–H31 1.090 1.090 0.001